Geometry and vibrations, calculated (gas phase, Å, at the energy minimum)

C#C[C@H]1CC[C@H](Cc2ccccc2)C1=O, C14H14O:

Frequencies (harmonic, cm-1): 22, 38, 75, 88, 123, 152, 190, 233, 250, 353, 374, 399, 414, 454, 492, 495, 537, 560, 611, 628, 650, 654, 703, 718, 744, 776, 807, 867, 890, 898, 930, 940, 953, 993, 994, 1009, 1018, 1034, 1051, 1064, 1098, 1119, 1138, 1173, 1175, 1187, 1202, 1226, 1238, 1277, 1286, 1304, 1320, 1343, 1351, 1359, 1369, 1385, 1488, 1489, 1501, 1512, 1533, 1631, 1653, 1805, 2181, 3007, 3010, 3049, 3052, 3058, 3097, 3111, 3126, 3166, 3180, 3189, 3197, 3207, 3465
Zero-point energy: 631 kJ/mol
Entropy at 298.15 K (vibrations below 60 cm^-1 counted as 60): 478.0 J/(mol K)
Rotational constants (GHz): 1.156, 0.373, 0.350

29
C#C[C@H]1CC[C@H](Cc2ccccc2)C1=O
C 0.4447 1.5226 -0.8127
C -1.4761 2.9390 -1.2403
H 2.0985 -0.2923 1.6253
C -1.7194 2.2671 -2.4329
C 0.1095 -4.7659 0.8777
C -0.0117 0.0191 1.8579
C 1.0322 -1.3862 0.2011
C -0.0307 -3.5706 0.8250
H 0.2347 -5.8193 0.9124
C 0.1967 0.8609 -2.0174
H -1.4076 -1.5538 2.5119
C -0.3912 -1.4366 2.1448
H 0.1631 0.5951 2.7647
H 1.8785 1.9396 0.7105
H 0.8523 0.0579 -2.3265
C 1.2350 -0.0904 0.9803
H -2.1190 3.7527 -0.9348
C -0.1780 -2.1261 0.7914
H -1.0545 0.7087 -3.7507
H -1.0112 -1.8588 0.1294
H -0.8153 0.5050 1.3012
H -0.2144 3.0956 0.4871
H 0.2877 -1.8725 2.8794
H -2.5521 2.5546 -3.0590
C 1.5807 1.1001 0.0807
C -0.8784 1.2293 -2.8198
O 1.7039 -1.7621 -0.7231
C -0.4021 2.5667 -0.4391
H 2.4441 0.8208 -0.5243

C#C[C@H]1CC[C@H](N)C1=O, C7H9NO:

Frequencies (harmonic, cm-1): 47, 124, 164, 232, 239, 288, 366, 402, 455, 514, 533, 569, 652, 655, 716, 752, 855, 903, 917, 946, 994, 1040, 1084, 1122, 1164, 1176, 1192, 1232, 1281, 1301, 1316, 1354, 1366, 1400, 1501, 1511, 1651, 1813, 2180, 2937, 3028, 3057, 3066, 3119, 3131, 3465, 3500, 3597
Zero-point energy: 388 kJ/mol
Entropy at 298.15 K (vibrations below 60 cm^-1 counted as 60): 382.4 J/(mol K)
Rotational constants (GHz): 3.025, 1.261, 0.950

18
C#C[C@H]1CC[C@H](N)C1=O
H 2.2056 -2.4527 -0.6530
C 1.4910 0.3982 -0.1925
C -2.0968 0.9741 0.6087
H 0.5538 2.3450 0.2331
C -3.0772 1.1532 1.2856
C 0.4116 1.2865 0.4338
H -3.9485 1.3087 1.8714
C 0.8708 -0.9941 -0.1366
H 0.3865 1.1501 1.5152
H 1.6541 0.6628 -1.2386
C -0.5949 -0.7314 -0.4414
H 2.4443 0.4611 0.3274
H 0.7012 -2.6634 -1.2559
O -1.3662 -1.5469 -0.8716
H 0.8750 -1.3218 0.9160
C -0.8943 0.7524 -0.1768
N 1.4135 -1.9715 -1.0534
H -1.0296 1.1895 -1.1715

C#C[C@H]1CC[C@H](S(C)(=O)=O)C1=O, C8H10O3S:

Frequencies (harmonic, cm-1): 38, 62, 101, 131, 161, 189, 209, 248, 279, 294, 352, 370, 447, 484, 497, 508, 627, 639, 653, 662, 665, 780, 788, 830, 849, 903, 945, 980, 985, 1018, 1055, 1081, 1136, 1159, 1182, 1196, 1234, 1257, 1285, 1315, 1347, 1357, 1363, 1373, 1456, 1467, 1495, 1505, 1804, 2172, 3064, 3074, 3085, 3101, 3106, 3129, 3146, 3170, 3186, 3461
Zero-point energy: 445 kJ/mol
Entropy at 298.15 K (vibrations below 60 cm^-1 counted as 60): 451.7 J/(mol K)
Rotational constants (GHz): 1.758, 0.594, 0.527

22
C#C[C@H]1CC[C@H](S(C)(=O)=O)C1=O
H 0.1242 -2.8872 0.3394
H 0.3860 -1.9260 -1.1277
H 2.2933 -1.2184 0.1777
H -1.4302 -1.2280 1.2230
H 1.3525 -1.6331 4.3009
O 1.5812 1.3550 0.4594
C -0.4161 2.6620 -1.5667
H 0.6136 2.7317 -1.2303
C 0.1929 -1.8784 -0.0579
C -0.6281 0.4019 0.0832
H -1.0877 3.2076 -0.9101
H -1.1570 1.0963 0.7341
H -0.5214 3.0085 -2.5924
C 1.3423 -1.4737 3.2512
O 0.0005 0.2438 -2.4444
S -0.9029 0.9698 -1.5964
O -2.3130 0.9078 -1.8433
C 1.3560 -1.3014 2.0585
C 0.8720 0.3873 0.3968
C -1.0775 -1.0587 0.2066
H -1.8886 -1.2984 -0.4772
C 1.3082 -1.0684 0.6159

C#C[C@H]1CC[C@@H](SC)C1=O, C8H10OS:

Frequencies (harmonic, cm-1): 40, 75, 131, 142, 173, 178, 219, 264, 324, 386, 472, 492, 552, 604, 647, 651, 655, 727, 748, 825, 882, 934, 953, 981, 990, 1020, 1061, 1094, 1145, 1170, 1197, 1234, 1262, 1295, 1307, 1344, 1363, 1364, 1471, 1490, 1495, 1507, 1793, 2180, 3018, 3049, 3050, 3080, 3100, 3113, 3135, 3143, 3154, 3464
Zero-point energy: 420 kJ/mol
Entropy at 298.15 K (vibrations below 60 cm^-1 counted as 60): 423.6 J/(mol K)
Rotational constants (GHz): 1.620, 0.928, 0.789

20
C#C[C@H]1CC[C@@H](SC)C1=O
H 0.6611 -1.6627 1.4460
H -0.8210 -0.5365 3.3759
H -1.8381 0.2173 2.1238
H -1.1287 1.2108 3.4164
C -0.5799 -0.8013 -0.1190
C 0.6294 -0.7896 0.7977
H 2.6913 -0.2170 0.3371
C 1.8139 -0.6351 -0.1523
C -1.8510 1.5605 -2.4676
H -2.5271 2.2856 -2.8468
C -0.1580 -0.2402 -1.4906
H 1.2571 1.2981 -0.9623
O -1.6777 -1.2073 0.1630
C 1.2786 0.2574 -1.2803
H -0.1416 -1.1177 -2.1467
C -0.9734 0.3521 2.7676
H 1.8724 0.1889 -2.1883
H 2.0825 -1.6178 -0.5443
C -1.0902 0.7344 -2.0317
S 0.5002 0.7202 1.8023